**Reaction energies (calculated, gas phase, 298.15 K, machine-learned potential, ±3 kJ/mol)**

reaction: type | heat of reaction (kJ/mol) | Gibbs energy of reaction (kJ/mol) | log10 K
O=[N+]([O-])CC=Cc1ccccc1 + C=CC=C (1,3-butadiene) → O=[N+]([O-])CC1CC=CCC1c1ccccc1: Diels-Alder reaction with 1,3-butadiene | -165 | -101 | 17.6
O=[N+]([O-])CC=Cc1ccccc1 + Br (hydrogen bromide) → O=[N+]([O-])CCC(Br)c1ccccc1: addition of hydrogen bromide to the C=C bond | -65 | -17 | 2.9
CSc1nc(C(C)C)co1 + OO (hydrogen peroxide) → CC(C)c1coc(S(C)=O)n1 + O (water): oxidation of the sulfur atom with hydrogen peroxide | -182 | -176 | 30.7
CSc1nc(C(C)C)co1 + O[N+](=O)[O-] (nitric acid) → CSc1nc(C(C)C)c([N+](=O)[O-])o1 + O (water): nitration of the aromatic ring with nitric acid | -102 | -96 | 16.9